A distorted molecule, calculated positions (Å) and forces (eV/Å, ±0.009). Atoms in the order of the SMILES, hydrogens last

OB(O)[C@H]1CC[C@@H]([C@@H]2CO2)CC1:

Energy above the relaxed shape: 4.74 eV

27
positions, forces
O -3.41 0.13 0.10 0.37 1.22 -0.97
B -2.55 -0.81 -0.43 0.75 0.47 0.41
O -2.74 -2.11 -0.05 12.26 1.93 -8.26
C -1.34 -0.30 -1.37 0.32 -2.58 0.85
C -0.86 1.09 -1.06 1.55 -0.55 -6.12
C -0.11 1.16 0.12 6.00 1.93 1.31
C 1.10 0.08 0.18 1.45 4.11 0.52
C 1.78 0.26 1.51 -0.54 0.47 0.39
C 2.98 1.04 1.81 1.28 4.42 -0.62
O 3.07 -0.28 1.64 0.86 -3.50 0.03
C 0.60 -1.29 -0.06 3.43 0.34 9.13
C -0.05 -1.23 -1.18 -6.80 -4.71 -13.83
H -3.15 1.00 -0.30 -0.64 -1.26 0.88
H -3.41 -2.18 0.38 -12.34 -1.61 8.03
H -1.81 -0.50 -2.39 1.08 0.64 0.74
H -0.17 1.46 -1.95 -1.05 -0.96 1.39
H -1.62 1.74 -1.22 -2.55 2.47 0.36
H 0.36 2.23 0.32 -1.13 -2.24 -0.37
H -0.63 0.85 0.91 -2.33 -0.56 3.32
H 1.92 0.38 -0.55 -1.25 -0.55 0.41
H 1.21 0.19 2.40 -0.92 -0.71 0.56
H 3.28 1.48 2.83 -0.86 -0.71 -1.57
H 3.38 1.64 0.93 -0.24 -0.48 1.16
H 1.46 -1.91 0.08 0.28 -0.85 -0.66
H -0.09 -1.58 0.79 0.58 0.37 -0.63
H 0.53 -1.11 -2.24 -0.56 0.21 2.67
H -0.51 -2.38 -1.48 0.99 2.71 0.87

Bond to hydrogen, length, relaxed length, force on H away from its neighbour:
O1–H13 0.99 0.95 -1.63
O3–H14 0.80 0.96 14.81
C4–H15 1.14 1.09 -1.22
C5–H16 1.19 1.09 -1.95
C5–H17 1.01 1.10 3.44
C6–H18 1.19 1.09 -2.53
C6–H19 1.00 1.09 4.03
C7–H20 1.14 1.09 -1.31
C8–H21 1.06 1.08 1.01
C9–H22 1.15 1.08 -1.89
C9–H23 1.14 1.08 -1.23
C11–H24 1.07 1.09 0.63
C11–H25 1.13 1.09 -0.92
C12–H26 1.21 1.09 -2.58
C12–H27 1.27 1.09 -3.01